# Proton affinities, computed (isolated molecules, 298.15 K, ±0.6 kcal/mol)

## COc1nc2ccc(O)cc2[nH]1

| ion formed | atom | proton affinity (kcal/mol) |
| --- | --- | --- |
| COc1[nH]c2cc(O)ccc2[nH+]1 | N | 227.8 |
| COc1nc2ccc([OH2+])cc2[nH]1 | O | 184.5 |
| C[OH+]c1nc2ccc(O)cc2[nH]1 | O | 175.9 |

## COc1nc2ccc(OC(C)=O)cc2[nH]1

| ion formed | atom | proton affinity (kcal/mol) |
| --- | --- | --- |
| COc1[nH]c2cc(OC(C)=O)ccc2[nH+]1 | N | 227.1 |
| COc1nc2ccc(OC(C)=[OH+])cc2[nH]1 | O | 206.0 |
| COc1nc2ccc([OH+]C(C)=O)cc2[nH]1 | O | 186.7 |
| C[OH+]c1nc2ccc(OC(C)=O)cc2[nH]1 | O | 175.0 |

## COc1nc2ccc([N+](=O)[O-])cc2[nH]1

| ion formed | atom | proton affinity (kcal/mol) |
| --- | --- | --- |
| COc1[nH]c2cc([N+](=O)[O-])ccc2[nH+]1 | N | 216.6 |
| C[OH+]c1nc2ccc([N+](=O)[O-])cc2[nH]1 | O | 165.5 |

## COc1nc2ccccc2[nH]1

| ion formed | atom | proton affinity (kcal/mol) |
| --- | --- | --- |
| COc1[nH]c2ccccc2[nH+]1 | N | 227.0 |
| C[OH+]c1nc2ccccc2[nH]1 | O | 174.5 |

## CS(=O)(=O)c1ccc2nc(Br)[nH]c2c1

| ion formed | atom | proton affinity (kcal/mol) |
| --- | --- | --- |
| CS(=O)(=O)c1ccc2[nH+]c(Br)[nH]c2c1 | N | 216.3 |
| CS(=O)(=[OH+])c1ccc2nc(Br)[nH]c2c1 | O | 199.5 |

## CS(=O)(=O)c1ccc2nc(CO)[nH]c2c1

| ion formed | atom | proton affinity (kcal/mol) |
| --- | --- | --- |
| CS(=O)(=O)c1ccc2[nH+]c(CO)[nH]c2c1 | N | 223.6 |
| CS(=O)(=[OH+])c1ccc2nc(CO)[nH]c2c1 | O | 204.2 |

## CS(=O)(=O)c1ccc2nc(F)[nH]c2c1

| ion formed | atom | proton affinity (kcal/mol) |
| --- | --- | --- |
| CS(=O)(=O)c1ccc2[nH+]c(F)[nH]c2c1 | N | 210.3 |
| CS(=O)(=[OH+])c1ccc2nc(F)[nH]c2c1 | O | 198.7 |

## CS(=O)(=O)c1ccc2nc(N)[nH]c2c1

| ion formed | atom | proton affinity (kcal/mol) |
| --- | --- | --- |
| CS(=O)(=O)c1ccc2[nH+]c(N)[nH]c2c1 | N | 224.5 |
| CS(=O)(=[OH+])c1ccc2nc(N)[nH]c2c1 | O | 206.1 |
| CS(=O)(=O)c1ccc2nc([NH3+])[nH]c2c1 | N | 192.1 |

## CS(=O)(=O)c1ccc2nc(O)[nH]c2c1

| ion formed | atom | proton affinity (kcal/mol) |
| --- | --- | --- |
| CS(=O)(=O)c1ccc2[nH+]c(O)[nH]c2c1 | N | 214.7 |
| CS(=O)(=[OH+])c1ccc2nc(O)[nH]c2c1 | O | 202.7 |
| CS(=O)(=O)c1ccc2nc([OH2+])[nH]c2c1 | O | 156.3 |

## CS(=O)(=O)c1ccc2nc([N+](=O)[O-])[nH]c2c1

| ion formed | atom | proton affinity (kcal/mol) |
| --- | --- | --- |
| CS(=O)(=O)c1ccc2[nH+]c([N+](=O)[O-])[nH]c2c1 | N | 205.7 |
| CS(=O)(=[OH+])c1ccc2nc([N+](=O)[O-])[nH]c2c1 | O | 193.7 |

## CS(=O)(=O)c1nc2ccc(Br)cc2[nH]1

| ion formed | atom | proton affinity (kcal/mol) |
| --- | --- | --- |
| CS(=O)(=O)c1[nH]c2cc(Br)ccc2[nH+]1 | N | 215.8 |
| CS(=O)(=[OH+])c1nc2ccc(Br)cc2[nH]1 | O | 192.7 |

## CS(=O)(=O)c1nc2ccc(C#N)cc2[nH]1

| ion formed | atom | proton affinity (kcal/mol) |
| --- | --- | --- |
| CS(=O)(=O)c1[nH]c2cc(C#N)ccc2[nH+]1 | N | 210.0 |
| CS(=O)(=O)c1nc2ccc(C#[NH+])cc2[nH]1 | N | 194.4 |
| CS(=O)(=[OH+])c1nc2ccc(C#N)cc2[nH]1 | O | 187.6 |